Computed enthalpies of isomers (gas phase, 298.15 K):

C11H12N6O5S (±1.4 kJ/mol):

| isomer | enthalpy above the lowest of these (kJ/mol) |
| --- | --- |
| NS(=O)(=O)[C@H]1Cc2nc(/C=N/O)c(COc3cnon3)nc2C1 | 0.0 |
| NS(=O)(=O)[C@H]1Cc2nc(/C=N\O)c(COc3cnon3)nc2C1 | 16.4 |

C11H20F3N4O5P (±1.4 kJ/mol):

| isomer | enthalpy above the lowest of these (kJ/mol) |
| --- | --- |
| CP(C)CCN[C@H]1N[C@H](N(OC(N)=O)C(F)(F)F)C[C@H](C(=O)O)O1 | 0.0 |
| CP(C)CCN[C@H]1N[C@H](N(OC(N)=O)C(F)(F)F)C[C@@H](C(=O)O)O1 | 6.1 |
| CP(C)CCN[C@H]1N[C@@H](N(OC(N)=O)C(F)(F)F)C[C@H](C(=O)O)O1 | 11.8 |
| CP(C)CCN[C@H]1N[C@@H](N(OC(N)=O)C(F)(F)F)C[C@@H](C(=O)O)O1 | 13.1 |

C7H9N3O (±0.9 kJ/mol):

| isomer | enthalpy above the lowest of these (kJ/mol) |
| --- | --- |
| CN/C(=N\O)c1cccnc1 | 0.0 |
| CN/C(=N/O)c1cccnc1 | 9.7 |

C15H12O2 (±3 kJ/mol):

| isomer | enthalpy above the lowest of these (kJ/mol) |
| --- | --- |
| C=Cc1cc(-c2ccccc2)ccc1C(=O)O | 0.0 |
| O=C(CC(=O)c1ccccc1)c1ccccc1 | 22.6 |
| O=Cc1cccc(C(=O)Cc2ccccc2)c1 | 35.5 |
| Cc1ccc(-c2ccc(-c3ccco3)o2)cc1 | 107.1 |
| O=Cc1cccc(/C=C\Oc2ccccc2)c1 | 117.8 |

C12H24FNO (±1 kJ/mol):

| isomer | enthalpy above the lowest of these (kJ/mol) |
| --- | --- |
| CN[C@H]1C[C@H](O)C[C@@H](F)C[C@@H](C(C)C)C1 | 0.0 |
| CN[C@H]1C[C@H](O)C[C@H](F)C[C@@H](C(C)C)C1 | 1.9 |
| CN[C@H]1C[C@@H](O)C[C@H](F)C[C@H](C(C)C)C1 | 7.9 |
| CN[C@H]1C[C@H](O)C[C@@H](F)C[C@H](C(C)C)C1 | 11.0 |

C11H10ClNO (±1 kJ/mol):

| isomer | enthalpy above the lowest of these (kJ/mol) |
| --- | --- |
| C=C/C=N/C(=O)Cc1ccc(Cl)cc1 | 0.0 |
| C=C/C=N\C(=O)Cc1ccc(Cl)cc1 | 2.4 |

C10H10N10O3 (±4 kJ/mol):

| isomer | enthalpy above the lowest of these (kJ/mol) |
| --- | --- |
| NC(=O)c1n[nH]nc1CC(=O)c1cc(CNc2nnno2)n[nH]1 | 0.0 |
| O=C(c1nnc(NO)[nH]1)N(COc1cccnn1)c1c[nH]nn1 | 157.1 |
| NNc1[nH]nnc1O[C@](C#Cc1ncncn1)(/C=N/O)C(N)=O | 315.1 |

C15H21NO2 (±1.2 kJ/mol):

| isomer | enthalpy above the lowest of these (kJ/mol) |
| --- | --- |
| COc1ccc([C@@H]2CC[C@@H](NC(C)=O)CC2)cc1 | 0.0 |
| COc1ccc([C@@H]2CC[C@H](NC(C)=O)CC2)cc1 | 3.4 |